## Conformers (computed, isolated molecules, atoms numbered as in the SMILES, hydrogens last, machine-learned potential, ±0.1 kcal/mol)

### O=C(/C=C/c1cccs1)CC(F)F

conformer  shape                                                                        ΔE (kcal/mol)
1          O1-C2-C3-C4 -1°; C3-C4-C5-C6 179°; O1-C2-C10-C11 -17°; C2-C10-C11-F12 -73°   0.00
2          O1-C2-C3-C4 -1°; C3-C4-C5-C6 -179°; O1-C2-C10-C11 -41°; C2-C10-C11-F12 173°  0.17
3          O1-C2-C3-C4 177°; C3-C4-C5-C6 178°; O1-C2-C10-C11 16°; C2-C10-C11-F12 72°    0.20
4          O1-C2-C3-C4 -4°; C3-C4-C5-C6 178°; O1-C2-C10-C11 -65°; C2-C10-C11-F12 175°   0.35
5          O1-C2-C3-C4 -171°; C3-C4-C5-C6 179°; O1-C2-C10-C11 77°; C2-C10-C11-F12 67°   0.38

### O=C(/C=C\c1cccs1)CC(F)F

conformer  shape                                                                        ΔE (kcal/mol)
1          O1-C2-C3-C4 -4°; C3-C4-C5-C6 3°; O1-C2-C10-C11 -21°; C2-C10-C11-F12 -72°     0.00
2          O1-C2-C3-C4 135°; C3-C4-C5-C6 -33°; O1-C2-C10-C11 -26°; C2-C10-C11-F12 172°  1.17
3          O1-C2-C3-C4 145°; C3-C4-C5-C6 -40°; O1-C2-C10-C11 55°; C2-C10-C11-F12 67°    1.68
4          O1-C2-C3-C4 -120°; C3-C4-C5-C6 35°; O1-C2-C10-C11 -1°; C2-C10-C11-F12 168°   2.57

### CSC[C@@H](C#N)CC#N

conformer  shape                                                 ΔE (kcal/mol)
1          C1-S2-C3-C4 90°; S2-C3-C4-C5 -64°; C3-C4-C7-C8 61°    0.00
2          C1-S2-C3-C4 -76°; S2-C3-C4-C5 174°; C3-C4-C7-C8 -57°  0.82
3          C1-S2-C3-C4 -91°; S2-C3-C4-C5 64°; C3-C4-C7-C8 61°    0.87
4          C1-S2-C3-C4 -74°; S2-C3-C4-C5 172°; C3-C4-C7-C8 172°  1.14
5          C1-S2-C3-C4 78°; S2-C3-C4-C5 68°; C3-C4-C7-C8 63°     1.20

### Cn1cnc(CC(=O)c2ccccc2)n1

conformer  shape                                                  ΔE (kcal/mol)
1          N4-C5-C6-C7 125°; C5-C6-C7-O8 121°; C6-C7-C9-C10 -10°  0.00
2          N4-C5-C6-C7 52°; C5-C6-C7-O8 -121°; C6-C7-C9-C10 12°   0.12
3          N4-C5-C6-C7 88°; C5-C6-C7-O8 97°; C6-C7-C9-C10 8°      0.48

### NC(=O)c1cscc1Cl

conformer  shape                               ΔE (kcal/mol)
1          H10-N1-C2-O3 0°; N1-C2-C4-C5 -179°  0.00
2          H10-N1-C2-O3 -9°; N1-C2-C4-C5 36°   2.87

### COOCC1CCC1

conformer  shape                                                   ΔE (kcal/mol)
1          C1-O2-O3-C4 128°; O2-O3-C4-C5 -71°; O3-C4-C5-C6 -170°   0.00
2          C1-O2-O3-C4 121°; O2-O3-C4-C5 -179°; O3-C4-C5-C6 71°    0.18
3          C1-O2-O3-C4 -128°; O2-O3-C4-C5 -69°; O3-C4-C5-C6 -171°  0.24
4          C1-O2-O3-C4 -122°; O2-O3-C4-C5 -179°; O3-C4-C5-C6 70°   0.26
5          C1-O2-O3-C4 121°; O2-O3-C4-C5 180°; O3-C4-C5-C6 -52°    0.49